## Bond strengths of O=C1CC(O)CN1c1ccccc1 (calculated, isolated molecules, 298.15 K, ±0.6 kcal/mol)

bond: radicals formed | bond dissociation enthalpy (kcal/mol)
C-H: O=C1CC(O)[CH]N1c1ccccc1 + [H] | 93.2
C-O: O=C1C[CH]CN1c1ccccc1 + [OH] | 93.8
C-H: O=C1C[C](O)CN1c1ccccc1 + [H] | 95.3
C-H: O=C1[CH]C(O)CN1c1ccccc1 + [H] | 96.1
O-H: [O]C1CC(=O)N(c2ccccc2)C1 + [H] | 106.4
C-N: O=C1CC(O)C[N]1 + [c]1ccccc1 | 109.0
C-H: O=C1CC(O)CN1c1[c]cccc1 + [H] | 112.1
C-H: O=C1CC(O)CN1c1c[c]ccc1 + [H] | 112.7
C-H: O=C1CC(O)CN1c1cc[c]cc1 + [H] | 113.4